Conformers, calculated (isolated molecules, atoms numbered as in the SMILES, hydrogens last, machine-learned potential, ±0.1 kcal/mol):

C=C[C@@H](OC)O/C=C/Oc1ccccc1

conformer,shape,energy above the lowest (kcal/mol)
1,C1-C2-C3-O4 15°; C2-C3-O4-C5 -175°; C2-C3-O6-C7 -59°; C3-O6-C7-C8 -21°; C7-C8-O9-C10 -135°,0.00
2,C1-C2-C3-O4 -143°; C2-C3-O4-C5 -172°; C2-C3-O6-C7 -68°; C3-O6-C7-C8 -163°; C7-C8-O9-C10 135°,0.45
3,C1-C2-C3-O4 98°; C2-C3-O4-C5 57°; C2-C3-O6-C7 169°; C3-O6-C7-C8 6°; C7-C8-O9-C10 -135°,0.54
4,C1-C2-C3-O4 119°; C2-C3-O4-C5 -173°; C2-C3-O6-C7 81°; C3-O6-C7-C8 -2°; C7-C8-O9-C10 131°,0.84
5,C1-C2-C3-O4 8°; C2-C3-O4-C5 -173°; C2-C3-O6-C7 -59°; C3-O6-C7-C8 148°; C7-C8-O9-C10 9°,1.53

C=C[C@@H](O/C=C/C(C)(C)C)C1CCC1

conformer,shape,energy above the lowest (kcal/mol)
1,C1-C2-C3-O4 135°; C2-C3-O4-C5 -77°; C3-O4-C5-C6 2°; C5-C6-C7-C8 1°; C2-C3-C11-C12 73°,0.00
2,C1-C2-C3-O4 125°; C2-C3-O4-C5 -69°; C3-O4-C5-C6 160°; C5-C6-C7-C8 1°; C2-C3-C11-C12 171°,0.19
3,C1-C2-C3-O4 -5°; C2-C3-O4-C5 -82°; C3-O4-C5-C6 7°; C5-C6-C7-C8 122°; C2-C3-C11-C12 170°,0.45
4,C1-C2-C3-O4 125°; C2-C3-O4-C5 -72°; C3-O4-C5-C6 162°; C5-C6-C7-C8 -1°; C2-C3-C11-C12 73°,0.69
5,C1-C2-C3-O4 131°; C2-C3-O4-C5 -161°; C3-O4-C5-C6 -154°; C5-C6-C7-C8 120°; C2-C3-C11-C12 170°,1.11

C=C[C@@H](O/C=C\C(C)(C)C)C1CCC1

conformer,shape,energy above the lowest (kcal/mol)
1,C1-C2-C3-O4 -6°; C2-C3-O4-C5 -78°; C3-O4-C5-C6 176°; C5-C6-C7-C8 -180°; C2-C3-C11-C12 -70°,0.00
2,C1-C2-C3-O4 123°; C2-C3-O4-C5 -72°; C3-O4-C5-C6 170°; C5-C6-C7-C8 60°; C2-C3-C11-C12 -69°,0.50
3,C1-C2-C3-O4 125°; C2-C3-O4-C5 -71°; C3-O4-C5-C6 170°; C5-C6-C7-C8 61°; C2-C3-C11-C12 68°,0.60
4,C1-C2-C3-O4 126°; C2-C3-O4-C5 -71°; C3-O4-C5-C6 -165°; C5-C6-C7-C8 119°; C2-C3-C11-C12 174°,1.63

O=C[C@@H](/C=C/CC(=O)O)C(F)F

conformer,shape,energy above the lowest (kcal/mol)
1,O1-C2-C3-C4 -106°; C2-C3-C4-C5 24°; C4-C5-C6-C7 126°; C5-C6-C7-O8 6°; C6-C7-O9-H19 -179°,0.00
2,O1-C2-C3-C4 10°; C2-C3-C4-C5 -129°; C4-C5-C6-C7 127°; C5-C6-C7-O8 4°; C6-C7-O9-H19 -179°,0.01
3,O1-C2-C3-C4 -133°; C2-C3-C4-C5 -104°; C4-C5-C6-C7 133°; C5-C6-C7-O8 16°; C6-C7-O9-H19 -178°,0.22
4,O1-C2-C3-C4 107°; C2-C3-C4-C5 -117°; C4-C5-C6-C7 125°; C5-C6-C7-O8 5°; C6-C7-O9-H19 -179°,0.44

O=C[C@@H](/C=C\CC(=O)O)C(F)F

conformer,shape,energy above the lowest (kcal/mol)
1,O1-C2-C3-C4 -132°; C2-C3-C4-C5 -114°; C4-C5-C6-C7 76°; C5-C6-C7-O8 -35°; C6-C7-O9-H19 177°,0.00
2,O1-C2-C3-C4 15°; C2-C3-C4-C5 -126°; C4-C5-C6-C7 -74°; C5-C6-C7-O8 32°; C6-C7-O9-H19 -177°,0.26
3,O1-C2-C3-C4 43°; C2-C3-C4-C5 -85°; C4-C5-C6-C7 121°; C5-C6-C7-O8 111°; C6-C7-O9-H19 0°; hydrogen bond O9-H···O1 1.85 Å,1.14
4,O1-C2-C3-C4 103°; C2-C3-C4-C5 -79°; C4-C5-C6-C7 137°; C5-C6-C7-O8 4°; C6-C7-O9-H19 180°,1.16
5,O1-C2-C3-C4 100°; C2-C3-C4-C5 -74°; C4-C5-C6-C7 110°; C5-C6-C7-O8 2°; C6-C7-O9-H19 179°,1.24

CCC1=CCC[C@@H]1[C@@H]1CO1

conformer,shape,energy above the lowest (kcal/mol)
1,C1-C2-C3-C4 -2°; C6-C7-C8-C9 149°,0.00
2,C1-C2-C3-C4 -120°; C6-C7-C8-C9 150°,0.27
3,C1-C2-C3-C4 -3°; C6-C7-C8-C9 24°,0.49
4,C1-C2-C3-C4 -116°; C6-C7-C8-C9 26°,0.72
5,C1-C2-C3-C4 99°; C6-C7-C8-C9 148°,1.09